## Conformers of CC(=O)O[C@@H]1CCC[C@@H]1Cc1ccccc1, calculated (gas phase, atoms numbered as in the SMILES, hydrogens last, machine-learned potential, ±0.1 kcal/mol)

conformer: shape | ΔE (kcal/mol)
1: C1-C2-O4-C5 -179°; C2-O4-C5-C6 -83°; C8-C9-C10-C11 179°; C9-C10-C11-C12 98° | 0.00
2: C1-C2-O4-C5 178°; C2-O4-C5-C6 -83°; C8-C9-C10-C11 64°; C9-C10-C11-C12 -97° | 0.71
3: C1-C2-O4-C5 -177°; C2-O4-C5-C6 -165°; C8-C9-C10-C11 175°; C9-C10-C11-C12 132° | 0.82
4: C1-C2-O4-C5 -179°; C2-O4-C5-C6 -150°; C8-C9-C10-C11 65°; C9-C10-C11-C12 82° | 0.82
5: C1-C2-O4-C5 180°; C2-O4-C5-C6 -116°; C8-C9-C10-C11 66°; C9-C10-C11-C12 -98° | 1.35